Conformers, computed (isolated molecules, atoms numbered as in the SMILES, hydrogens last, ±0.4 kJ/mol):

CC(C)c1oc(Cl)cc1Cl

{"conformer": "1", "shape": "C1-C2-C4-O5 62°", "relative_energy_kj_per_mol": 0.00}
{"conformer": "2", "shape": "C1-C2-C4-O5 -117°", "relative_energy_kj_per_mol": 4.97}

CC(C)c1oc(F)cc1C(N)=O

{"conformer": "1", "shape": "C1-C2-C4-O5 81°; C8-C9-C10-N11 14°; C9-C10-N11-H21 19°", "relative_energy_kj_per_mol": 0.00}
{"conformer": "2", "shape": "C1-C2-C4-O5 -125°; C8-C9-C10-N11 16°; C9-C10-N11-H21 173°", "relative_energy_kj_per_mol": 4.84}
{"conformer": "3", "shape": "C1-C2-C4-O5 113°; C8-C9-C10-N11 10°; C9-C10-N11-H21 173°", "relative_energy_kj_per_mol": 4.97}
{"conformer": "4", "shape": "C1-C2-C4-O5 28°; C8-C9-C10-N11 -179°; C9-C10-N11-H21 171°", "relative_energy_kj_per_mol": 10.34}